**Heats of reaction (calculated, gas phase, 298.15 K, ±3 kJ/mol)**

reaction                                                                                       type                                             reaction enthalpy (kJ/mol)  Gibbs energy of reaction (kJ/mol)
CC(=O)Nc1ccnc(S)n1 + O[N+](=O)[O-] (nitric acid) = CC(=O)Nc1nc(S)ncc1[N+](=O)[O-] + O (water)  nitration of the aromatic ring with nitric acid  -97.9                       -88.3
CC(=O)Nc1ccnc(S)n1 + ClCl (chlorine) = CC(=O)Nc1cc(Cl)nc(S)n1 + Cl (hydrogen chloride)         chlorination of the aromatic ring                -126.8                      -124.6